Calculated bond dissociation enthalpies (gas phase, 298.15 K, ±0.5 kcal/mol):

**CSc1ncc(S)cn1**

bond: radicals formed; bond dissociation enthalpy (kcal/mol)
C-H: CSc1n[c]c(S)cn1 + [H]; 106.6
C-H: [CH2]Sc1ncc(S)cn1 + [H]; 95.2
C-S: CSc1nc[c]cn1 + [SH]; 89.1
C-S: C[S] + Sc1cn[c]nc1; 87.2
S-H: CSc1ncc([S])cn1 + [H]; 78.7
C-S: [CH3] + [S]c1ncc(S)cn1; 77.4

**O=CCC(O)F**

C-F: O=CC[CH]O + [F]; 116.7
O-H: [O]C(F)CC=O + [H]; 107.1
C-O: O=CC[CH]F + [OH]; 105.6
C-H: O=CC[C](O)F + [H]; 98.0
C-H: O=C[CH]C(O)F + [H]; 94.6
C-H: O=[C]CC(O)F + [H]; 90.3
C-C: [CH]=O + [CH2]C(O)F; 85.3
C-C: [CH2]C=O + O[CH]F; 85.3

**N#CCNC(=O)OCF**

C-F: [CH2]OC(=O)NCC#N + [F]; 115.7
N-H: N#CC[N]C(=O)OCF + [H]; 110.4
C-C: [C]#N + [CH2]NC(=O)OCF; 110.1
C-H: N#CCNC(=O)O[CH]F + [H]; 102.4
C-N: N#CC[NH] + O=[C]OCF; 102.0
C-O: N#CCNC([O])=O + [CH2]F; 96.3
C-O: N#CCN[C]=O + [O]CF; 95.6
C-N: [CH2]C#N + [NH]C(=O)OCF; 86.1
C-H: N#C[CH]NC(=O)OCF + [H]; 85.5